Bond dissociation enthalpy by substituent, calculated (gas phase, 298.15 K, from a machine-learned potential, ±0.5 kcal/mol)

substituent,molecule,product,bond dissociation enthalpy (kcal/mol)
amino,NCc1cocc1N,NCc1[c]occ1N + [H],119.1
methyl,Cc1cocc1CN,Cc1co[c]c1CN + [H],119.3
acetamido,CC(=O)Nc1cocc1CN,CC(=O)Nc1co[c]c1CN + [H],119.5
fluoro,NCc1cocc1F,NCc1[c]occ1F + [H],119.8
acetyl,CC(=O)c1cocc1CN,CC(=O)c1co[c]c1CN + [H],120.5